# Enthalpies of homolysis (calculated, isolated molecules, 298.15 K, machine-learned potential, ±2 kJ/mol)

## c1ccc(N2CCNCC2)cc1

| bond | radicals formed | enthalpy of homolysis (kJ/mol) |
| --- | --- | --- |
| C-H | [c]1ccc(N2CCNCC2)cc1 + hydrogen atom ([H]) | 474.6 |
| C-H | [c]1cccc(N2CCNCC2)c1 + hydrogen atom ([H]) | 469.6 |
| C-H | [c]1ccccc1N1CCNCC1 + hydrogen atom ([H]) | 465.4 |
| N-H | c1ccc(N2CC[N]CC2)cc1 + hydrogen atom ([H]) | 399.7 |
| C-N | phenyl radical ([c]1ccccc1) + C1CNCC[N]1 | 397.0 |
| C-H | [CH]1CN(c2ccccc2)CCN1 + hydrogen atom ([H]) | 389.2 |
| C-H | [CH]1CNCCN1c1ccccc1 + hydrogen atom ([H]) | 381.4 |

## CC(C)CC(=O)CC=O

| bond | radicals formed | enthalpy of homolysis (kJ/mol) |
| --- | --- | --- |
| C-H | [CH2]C(C)CC(=O)CC=O + hydrogen atom ([H]) | 425.8 |
| C-H | C[C](C)CC(=O)CC=O + hydrogen atom ([H]) | 404.7 |
| C-H | CC(C)[CH]C(=O)CC=O + hydrogen atom ([H]) | 382.3 |
| C-H | CC(C)CC(=O)[CH]C=O + hydrogen atom ([H]) | 374.6 |
| C-H | CC(C)CC(=O)C[C]=O + hydrogen atom ([H]) | 371.8 |
| C-C | methyl radical ([CH3]) + C[CH]CC(=O)CC=O | 368.5 |
| C-C | [CH2]C(C)C + O=[C]CC=O | 354.9 |
| C-C | isopropyl radical (C[CH]C) + [CH2]C(=O)CC=O | 343.8 |
| C-C | [CH2]C(=O)CC(C)C + formyl radical ([CH]=O) | 318.7 |
| C-C | CC(C)C[C]=O + [CH2]C=O | 313.5 |